# Computed reaction enthalpies from bond strengths (gas phase, 298.15 K, bond dissociation enthalpies in kJ/mol, from a machine-learned potential, ±1.8 kJ/mol)

OCCCCCl + hydrogen fluoride (F) -> FCCCl + ethanol (CCO)
Broken: C-C in OCCCCCl 375.1, F-H in hydrogen fluoride (F) 570.3
Formed: C-F in FCCCl 465.4, C-H in ethanol (CCO) 426.3
ΔH = 945.4 - 891.7 = 53.7 kJ/mol

OCCCCF + hydrogen fluoride (F) -> FCCCCF + water (O)
Broken: C-O in OCCCCF 395.2, F-H in hydrogen fluoride (F) 570.3
Formed: C-F in FCCCCF 475.0, O-H in water (O) 496.4
ΔH = 965.5 - 971.4 = -5.9 kJ/mol

OCCCF + ammonia (N) -> NCF + ethanol (CCO)
Broken: C-C in OCCCF 387.8, N-H in ammonia (N) 448.6
Formed: C-N in NCF 401.0, C-H in ethanol (CCO) 426.3
ΔH = 836.4 - 827.3 = 9.1 kJ/mol

OCCCS + chloromethane (CCl) -> 1-propanol (CCCO) + SCCl
Broken: C-C in OCCCS 349.9, C-Cl in chloromethane (CCl) 349.7
Formed: C-C in 1-propanol (CCCO) 375.3, C-Cl in SCCl 318.0
ΔH = 699.6 - 693.3 = 6.3 kJ/mol

OCCCc1ccncc1 + hydrogen chloride (Cl) -> ClCCCc1ccncc1 + water (O)
Broken: C-O in OCCCc1ccncc1 397.0, Cl-H in hydrogen chloride (Cl) 431.1
Formed: C-Cl in ClCCCc1ccncc1 358.8, O-H in water (O) 496.4
ΔH = 828.1 - 855.2 = -27.1 kJ/mol

OCCOC(F)(F)F + bromine (BrBr) -> FC(F)(F)OCBr + OCBr
Broken: C-C in OCCOC(F)(F)F 370.9, Br-Br in bromine (BrBr) 192.5
Formed: C-Br in FC(F)(F)OCBr 281.4, C-Br in OCBr 287.5
ΔH = 563.4 - 568.9 = -5.5 kJ/mol